Electron affinities of radicals (calculated, isolated molecules, 298.15 K, from a machine-learned potential, ±0.018 eV)

radical,anion,electron affinity (eV)
CC1=CN=C(N)[N]1,Cc1cnc(N)[n-]1,1.789
C=CC=C[S],C=CC=C[S-],2.256